**Isomers, calculated (gas phase, 298.15 K)**

**C10H11NO2S (±3 kJ/mol)**

isomer: enthalpy above the lowest of these (kJ/mol)
C[S@@](=O)[C@H]1NC(=O)[C@@H]1c1ccccc1: 30.5
COc1ccc([C@@H]2C(=O)N[C@@H]2S)cc1: 0.0

**C5H9F3O3S (±0.9 kJ/mol)**

CO[C@@](O)(C[S@](C)=O)C(F)(F)F: 3.1
CO[C@@](O)(C[S@@](C)=O)C(F)(F)F: 0.0

**C16H27N3O2SSi (±1.4 kJ/mol)**

C[Si](C)(C)c1ccccc1C[C@@H]1CN[C@]2(S(C)(=O)=O)NCN[C@@H]12: 76.6
C[Si](C)(C)c1ccccc1C[C@@H]1CN[C@@]2(S(C)(=O)=O)NCN[C@@H]12: 2.3
C[Si](C)(C)c1ccccc1C[C@@H]1CN[C@]2(S(C)(=O)=O)NCN[C@H]12: 0.0

**C10H19N3O (±1 kJ/mol)**

O/N=C/[C@@H]1CC[C@H]2CCN[C@H]2CNC1: 9.3
O/N=C/[C@@H]1CC[C@@H]2CCN[C@H]2CNC1: 5.9
O/N=C\[C@@H]1CC[C@@H]2CCN[C@@H]2CNC1: 5.7
O/N=C/[C@@H]1CC[C@H]2CCN[C@@H]2CNC1: 0.0

**C11H10F2 (±1 kJ/mol)**

C=C(/C=C\c1ccccc1)C(F)F: 17.0
C=C(/C=C/c1ccccc1)C(F)F: 0.0

**C12H11F3N2O (±3 kJ/mol)**

CN(/C=C/c1ccc(C#N)cc1)COC(F)(F)F: 111.7
CC(C)c1cncc2cc(OC(F)(F)F)cnc12: 36.3
N#CCCN(C=O)Cc1ccc(C(F)(F)F)cc1: 33.4
CC(=O)N[C@@H](C#N)Cc1ccc(C(F)(F)F)cc1: 0.0